Calculated conformers (isolated molecules, atoms numbered as in the SMILES, hydrogens last, ±0.004 eV)

C=C[C@@H]1CO[C@@H](N)C1:

{"conformer": "1", "shape": "C1-C2-C3-C4 -122°; O5-C6-N7-H16 -56°", "relative_energy_ev": 0.000}
{"conformer": "2", "shape": "C1-C2-C3-C4 -129°; O5-C6-N7-H16 61°", "relative_energy_ev": 0.016}
{"conformer": "3", "shape": "C1-C2-C3-C4 122°; O5-C6-N7-H16 -58°", "relative_energy_ev": 0.040}
{"conformer": "4", "shape": "C1-C2-C3-C4 117°; O5-C6-N7-H16 58°", "relative_energy_ev": 0.046}
{"conformer": "5", "shape": "C1-C2-C3-C4 -121°; O5-C6-N7-H16 -180°", "relative_energy_ev": 0.062}

C=C[C@@H]1CO[C@H](N)C1:

{"conformer": "1", "shape": "C1-C2-C3-C4 -119°; O5-C6-N7-H16 -58°", "relative_energy_ev": 0.000}
{"conformer": "2", "shape": "C1-C2-C3-C4 -124°; O5-C6-N7-H16 -57°", "relative_energy_ev": 0.022}
{"conformer": "3", "shape": "C1-C2-C3-C4 122°; O5-C6-N7-H16 59°", "relative_energy_ev": 0.034}
{"conformer": "4", "shape": "C1-C2-C3-C4 -8°; O5-C6-N7-H16 59°", "relative_energy_ev": 0.050}
{"conformer": "5", "shape": "C1-C2-C3-C4 5°; O5-C6-N7-H16 -58°", "relative_energy_ev": 0.051}

CC(=O)c1ncccc1S(=O)(=O)N[C@@H](c1csnn1)[C@H]1CO1:

{"conformer": "1", "shape": "C1-C2-C4-N5 57°; C8-C9-S10-O11 -7°; C9-S10-N13-C14 -71°; S10-N13-C14-C15 72°; N13-C14-C15-C16 49°; hydrogen bond N13-H···O3 2.09 Å", "relative_energy_ev": 0.000}
{"conformer": "2", "shape": "C1-C2-C4-N5 39°; C8-C9-S10-O11 -2°; C9-S10-N13-C14 -79°; S10-N13-C14-C15 67°; N13-C14-C15-C16 -134°; hydrogen bond N13-H···O3 1.94 Å", "relative_energy_ev": 0.100}
{"conformer": "3", "shape": "C1-C2-C4-N5 58°; C8-C9-S10-O11 -139°; C9-S10-N13-C14 -70°; S10-N13-C14-C15 73°; N13-C14-C15-C16 51°; hydrogen bond N13-H···O3 2.07 Å", "relative_energy_ev": 0.132}
{"conformer": "4", "shape": "C1-C2-C4-N5 -52°; C8-C9-S10-O11 135°; C9-S10-N13-C14 89°; S10-N13-C14-C15 141°; N13-C14-C15-C16 -104°; hydrogen bond N13-H···O3 2.08 Å", "relative_energy_ev": 0.150}

O=S(=O)(c1cnc[nH]1)C1CCCCCC1:

{"conformer": "1", "shape": "O1-S2-C4-C5 33°; O1-S2-C9-C10 -174°", "relative_energy_ev": 0.000}
{"conformer": "2", "shape": "O1-S2-C4-C5 -170°; O1-S2-C9-C10 -177°", "relative_energy_ev": 0.016}
{"conformer": "3", "shape": "O1-S2-C4-C5 -32°; O1-S2-C9-C10 52°", "relative_energy_ev": 0.023}
{"conformer": "4", "shape": "O1-S2-C4-C5 -174°; O1-S2-C9-C10 -52°", "relative_energy_ev": 0.025}
{"conformer": "5", "shape": "O1-S2-C4-C5 -167°; O1-S2-C9-C10 179°", "relative_energy_ev": 0.028}